## Computed effects of one substituent (isolated molecules, 298.15 K, ±2 kJ/mol)

### Bond dissociation enthalpy

substituent	molecule	product	bond dissociation enthalpy (kJ/mol)
cyano	N#CC1CN(C#N)CCO1	N#CC1CN(C#N)C[CH]O1 + [H]	413.6
methylsulfonyl	CS(=O)(=O)C1CN(C#N)CCO1	CS(=O)(=O)C1CN(C#N)C[CH]O1 + [H]	411.0
ethynyl	C#CC1CN(C#N)CCO1	C#CC1CN(C#N)C[CH]O1 + [H]	409.9
methyl	CC1CN(C#N)CCO1	CC1CN(C#N)C[CH]O1 + [H]	408.4
aminomethyl	N#CN1CCOC(CN)C1	N#CN1C[CH]OC(CN)C1 + [H]	409.6

substituent	molecule	product	bond dissociation enthalpy (kJ/mol)
methyl	CC(=O)Cc1ccc(C)cc1	CC(=O)Cc1[c]cc(C)cc1 + [H]	472.8
trifluoromethyl	CC(=O)Cc1ccc(C(F)(F)F)cc1	CC(=O)Cc1[c]cc(C(F)(F)F)cc1 + [H]	473.9
H	CC(=O)Cc1ccccc1	CC(=O)Cc1[c]cccc1 + [H]	471.0
methoxycarbonyl	COC(=O)c1ccc(CC(C)=O)cc1	COC(=O)c1c[c]c(CC(C)=O)cc1 + [H]	475.3
cyanomethyl	CC(=O)Cc1ccc(CC#N)cc1	CC(=O)Cc1[c]cc(CC#N)cc1 + [H]	472.5

### Proton affinity

substituent	molecule	product	proton affinity (kJ/mol)
H	OCc1ccccn1	OCc1cccc[nH+]1	951.9
ethyl	CCc1cccc(CO)n1	CCc1cccc(CO)[nH+]1	970.2
carbamoyl	NC(=O)c1cccc(CO)n1	NC(=O)c1cccc(CO)[nH+]1	942.4
amino	Nc1cccc(CO)n1	Nc1cccc(CO)[nH+]1	966.5
chloro	OCc1cccc(Cl)n1	OCc1cccc(Cl)[nH+]1	926.8